# Calculated heats of reaction (isolated molecules, 298.15 K, ±0.7 kcal/mol)

reaction: ΔH (kcal/mol)
C=CCc1ccnc(C(=O)O)n1 + C=CC=C ⇌ O=C(O)c1nccc(CC2CC=CCC2)n1: -41.1
C=C(C)C(O)(C#N)CN + Cl ⇌ CC(CCl)C(O)(C#N)CN: -13.3